## Reaction thermochemistry (calculated, gas phase, 298.15 K, machine-learned potential, ±2 kJ/mol)

reaction: type, heat of reaction (kJ/mol), Gibbs energy of reaction (kJ/mol)
CCO (ethanol) + O=COCCO ⇌ O=C(CO)OCCO + C (methane): reverse of the exchange of groups with methane, -39, -33